Calculated reaction energies (isolated molecules, 298.15 K, from a machine-learned potential, ±0.8 kcal/mol)

reaction                                                                         heat of reaction (kcal/mol)  ΔG (kcal/mol)  log10 K
COC(CN)NC(=O)c1ccccc1 + O[N+](=O)[O-] → COC(CN)NC(=O)c1cccc([N+](=O)[O-])c1 + O  -30.1                        -28.5          20.9
COC(CN)NC(=O)c1ccccc1 + ClCl → NCC(NC(=O)c1ccccc1)OCCl + Cl                      -29.7                        -29.1          21.3
NC(=O)c1ccc(F)nc1 + O[N+](=O)[O-] → NC(=O)c1cnc(F)c([N+](=O)[O-])c1 + O          -20.4                        -19.1          14.0
NC(=O)c1ccc(F)nc1 + ClCl → NC(=O)c1cnc(F)cc1Cl + Cl                              -25.6                        -25.0          18.3